Conformers, calculated (gas phase, atoms numbered as in the SMILES, hydrogens last, ±0.1 kcal/mol):

**CN(C)[C@H]1COC(=O)C1**

conformer	shape	energy above the lowest (kcal/mol)
1	C1-N2-C4-C5 61°	0.00
2	C1-N2-C4-C5 172°	0.87
3	C1-N2-C4-C5 -53°	1.01
4	C1-N2-C4-C5 162°	1.98
5	C1-N2-C4-C5 70°	2.89

**O=[N+]([O-])c1ccc(CC(=S)c2ccncc2)cc1**

conformer	shape	energy above the lowest (kcal/mol)
1	O1-N2-C4-C5 179°; C6-C7-C8-C9 52°; C7-C8-C9-S10 -115°; C8-C9-C11-C12 21°	0.00
2	O1-N2-C4-C5 0°; C6-C7-C8-C9 -127°; C7-C8-C9-S10 -115°; C8-C9-C11-C12 23°	0.01
3	O1-N2-C4-C5 179°; C6-C7-C8-C9 78°; C7-C8-C9-S10 -105°; C8-C9-C11-C12 -143°	0.08
4	O1-N2-C4-C5 180°; C6-C7-C8-C9 -94°; C7-C8-C9-S10 -102°; C8-C9-C11-C12 -142°	0.12

**C=CCC[C@H](F)CCO**

conformer	shape	energy above the lowest (kcal/mol)
1	C1-C2-C3-C4 0°; C2-C3-C4-C5 -179°; C3-C4-C5-F6 -60°; C4-C5-C7-C8 -177°; C5-C7-C8-O9 66°	0.00
2	C1-C2-C3-C4 115°; C2-C3-C4-C5 -67°; C3-C4-C5-F6 -59°; C4-C5-C7-C8 -176°; C5-C7-C8-O9 64°	0.40
3	C1-C2-C3-C4 1°; C2-C3-C4-C5 -179°; C3-C4-C5-F6 -60°; C4-C5-C7-C8 175°; C5-C7-C8-O9 60°	0.43
4	C1-C2-C3-C4 118°; C2-C3-C4-C5 179°; C3-C4-C5-F6 -62°; C4-C5-C7-C8 64°; C5-C7-C8-O9 73°	0.60
5	C1-C2-C3-C4 -117°; C2-C3-C4-C5 -178°; C3-C4-C5-F6 -61°; C4-C5-C7-C8 63°; C5-C7-C8-O9 72°	0.66

**C=C/C=C(\CC#N)C(=O)P(C)C**

conformer	shape	energy above the lowest (kcal/mol)
1	C1-C2-C3-C4 -178°; C3-C4-C5-C6 -73°; C3-C4-C8-O9 -164°; C4-C8-P10-C11 70°	0.00
2	C1-C2-C3-C4 -178°; C3-C4-C5-C6 -77°; C3-C4-C8-O9 -163°; C4-C8-P10-C11 171°	0.01

**O=C(C[C@H]1CO1)C1CCC1**

conformer	shape	energy above the lowest (kcal/mol)
1	O1-C2-C3-C4 -126°; C2-C3-C4-C5 -150°; O1-C2-C7-C8 -15°	0.00
2	O1-C2-C3-C4 -122°; C2-C3-C4-C5 -149°; O1-C2-C7-C8 -110°	0.04
3	O1-C2-C3-C4 -1°; C2-C3-C4-C5 95°; O1-C2-C7-C8 -106°	0.14
4	O1-C2-C3-C4 -2°; C2-C3-C4-C5 94°; O1-C2-C7-C8 -7°	0.14
5	O1-C2-C3-C4 97°; C2-C3-C4-C5 -34°; O1-C2-C7-C8 -49°	0.71

**CC(C)/C=C/C=C/c1ccc(C(F)(F)F)cc1**

conformer	shape	energy above the lowest (kcal/mol)
1	C1-C2-C4-C5 -119°; C4-C5-C6-C7 -179°; C6-C7-C8-C9 180°; C10-C11-C12-F13 -28°	0.00
2	C1-C2-C4-C5 -122°; C4-C5-C6-C7 -178°; C6-C7-C8-C9 -169°; C10-C11-C12-F13 44°	0.34
3	C1-C2-C4-C5 -119°; C4-C5-C6-C7 -33°; C6-C7-C8-C9 -11°; C10-C11-C12-F13 -172°	3.16